## Geometry, calculated (gas phase, Å, at the energy minimum)

### C(=N/c1ccc2ncccc2c1)/c1ncccn1, C14H10N4

Rotational constants (GHz): 0.814, 0.282, 0.246

28
C(=N/c1ccc2ncccc2c1)/c1ncccn1
C -1.7669 1.9204 1.0766
C -1.8186 -2.0082 -1.3265
H -0.0725 -1.5741 1.0305
H 2.7025 1.2994 3.7242
C -0.5525 1.7362 1.7841
C 1.2789 -2.3732 -3.1321
C 0.8850 -0.0709 -2.7844
C -1.7011 -0.3806 0.3442
N -0.2483 -0.3461 -2.1417
H 2.6325 -0.8320 -3.8006
N -0.0293 2.7992 2.4560
C 1.7835 1.3767 3.1616
C -0.5374 -0.5959 1.0394
C 1.2639 0.3014 2.4925
C -0.5543 -1.6401 -2.0241
H 1.8527 -3.2065 -3.5157
H 1.1331 0.9767 -2.8933
H -3.2662 1.0156 -0.1455
C -2.3358 0.8856 0.3884
H -2.2255 2.8980 1.1083
C 1.7097 -1.0658 -3.2923
H 1.4934 3.4671 3.6378
N 0.1366 -2.6741 -2.5113
C 1.0940 2.6087 3.1113
N -2.3550 -1.4320 -0.3283
C 0.0590 0.4577 1.7707
H -2.3186 -2.8813 -1.7355
H 1.7570 -0.6620 2.5058

### CC(=O)O[C@@H]1CC[C@@H](c2ccccc2)C1, C13H16O2

Rotational constants (GHz): 1.378, 0.271, 0.258

31
CC(=O)O[C@@H]1CC[C@@H](c2ccccc2)C1
H -2.3393 0.2620 2.4084
H 0.9929 1.2274 0.0151
O 1.2054 3.1411 1.9792
C 2.5317 1.9533 3.5992
H 3.1265 1.0864 3.3202
H -0.6731 1.4981 -0.4706
H 1.3629 -3.0132 -3.7202
C -0.0318 0.9032 0.1829
H -2.4082 -0.4023 0.0741
H -1.8024 -1.8864 0.8006
C 1.4140 2.1401 2.6161
H 2.1178 1.7651 4.5878
H 0.5158 -1.1576 0.4165
C -0.2577 -1.7107 -4.2516
O 0.6549 1.0318 2.5378
C -1.4002 -0.0667 1.9682
C -1.1754 -0.4078 -2.4424
H -0.8940 -0.6958 2.6997
H -0.2536 -1.9920 -5.2950
C 0.6397 -1.9146 -2.0253
H 1.3494 -2.3622 -1.3412
H 3.1494 2.8438 3.6169
C -0.2687 -0.5865 -0.0896
H -1.8918 0.3257 -2.0952
C -1.5868 -0.8295 0.6535
C -1.1711 -0.7706 -3.7831
H -0.9349 2.0833 1.7780
C 0.6485 -2.2823 -3.3678
C -0.2691 -0.9746 -1.5427
H -1.8799 -0.3197 -4.4635
C -0.4710 1.1114 1.6340

### CC(=O)O[C@@H]1CC[C@H](c2ccccc2)C1, C13H16O2

Rotational constants (GHz): 1.098, 0.371, 0.311

31
CC(=O)O[C@@H]1CC[C@H](c2ccccc2)C1
C 0.3154 -1.4336 0.7971
H -1.3289 -1.4911 -2.1534
H -1.0459 3.3373 0.2025
O 3.2301 -1.1494 1.7030
C -2.9889 2.4832 -0.1059
C 1.4407 -1.2383 -0.2393
H 0.1052 1.1761 0.3213
H -1.7319 -2.0689 0.4269
H 3.1854 1.9376 1.3956
H 1.3399 -1.4770 -2.4125
H -3.6235 -0.8396 -0.2771
C 3.1030 -0.1581 1.0308
H 4.4162 1.3451 0.2909
C -1.0124 -1.3553 0.0245
C 0.7521 -1.0732 -1.5908
C 3.8738 1.1163 1.2057
C -3.0559 0.0773 -0.1752
H 0.3850 -0.6986 1.5968
H 0.4203 -2.4145 1.2572
H -0.4628 -2.8530 -1.4370
C -1.6161 2.4247 0.0963
C -0.5924 -1.7688 -1.4013
C -1.6747 0.0031 0.0233
C -0.9646 1.1959 0.1628
O 2.2315 -0.0578 0.0104
C -3.7101 1.3009 -0.2387
H -3.4924 3.4382 -0.1564
H 0.5985 -0.0099 -1.7754
H 4.5649 1.0086 2.0336
H -4.7805 1.3315 -0.3874
H 2.1189 -2.0886 -0.2282

### C=C[C@@H](O/C=C/CC)c1ccccc1, C13H16O

Rotational constants (GHz): 0.712, 0.588, 0.376

30
C=C[C@@H](O/C=C/CC)c1ccccc1
C 0.4172 -1.2158 3.1307
C 1.9015 2.1905 -1.6175
C 0.5081 -1.8660 0.8142
H -2.1297 -2.7971 -0.7730
H -1.0581 0.2658 3.6193
C 0.9029 1.1040 -1.3582
C -3.4828 -1.3365 -1.4395
C -0.6187 -0.3339 2.8346
C -1.0931 -0.2234 1.5338
H 0.9561 -2.4547 0.0224
C -0.4106 1.3127 -1.4580
H -4.3127 -2.0244 -1.5055
H 0.7850 -1.2997 4.1434
C 2.7405 2.5002 -0.3804
C -0.5268 -0.9861 0.5155
O -1.4280 0.4328 -1.2451
C 0.9791 -1.9845 2.1185
H -3.6512 -0.3035 -1.7035
H -0.2976 -1.2465 -1.5915
H 2.1067 2.8416 0.4370
H 3.4826 3.2704 -0.5876
H -0.8104 2.2767 -1.7437
H 2.5649 1.8916 -2.4330
C -2.2862 -1.7591 -1.0417
H 1.7867 -2.6679 2.3402
H -1.8971 0.4600 1.2972
H 1.3824 3.0906 -1.9520
H 1.2920 0.1457 -1.0399
C -1.0690 -0.8914 -0.8970
H 3.2666 1.6081 -0.0399

### C=C[C@@H](O/C=C\CC)c1ccccc1, C13H16O

Rotational constants (GHz): 0.731, 0.607, 0.423

30
C=C[C@@H](O/C=C\CC)c1ccccc1
C 1.5817 -0.8717 0.9830
C 0.0891 -0.0418 -1.3755
H 2.4078 3.7335 -1.1842
H -3.5129 -1.1241 -2.2912
C 2.1941 2.7724 -0.7405
H -0.8325 1.5725 -0.3095
H 2.2944 2.6675 0.3294
H 1.0049 -2.1373 2.5001
H 0.4853 -0.0414 3.8903
H -1.9578 0.1263 3.5138
O 1.6305 0.3818 0.4338
H 2.1373 -1.6335 0.4448
C 1.4890 0.3782 -0.9818
C -1.0041 0.6966 -0.9213
H 0.7187 -1.7508 -2.5033
H 0.1850 0.8373 2.4017
C 0.1002 -0.1411 2.8727
C -2.5068 -0.8224 -2.0366
H -1.5805 -2.4386 -3.1015
H -3.1385 0.8813 -0.8898
C 0.9348 -1.1265 2.1176
C -1.4222 -1.5591 -2.4933
H -1.4625 -1.5603 3.3775
C -0.1273 -1.1695 -2.1583
C 1.8202 1.7452 -1.4986
H 2.1966 -0.3454 -1.4085
C -2.2954 0.3064 -1.2468
H 1.7186 1.8590 -2.5713
C -1.3641 -0.5728 2.9260
H -1.7832 -0.6218 1.9213

### NC[C@@H](O)[C@H](O)Cl, C3H8ClNO2

Rotational constants (GHz): 4.285, 1.171, 1.110

15
NC[C@@H](O)[C@H](O)Cl
H -1.5342 -1.5912 -0.1435
C 0.1573 -0.3593 0.4364
H -0.4969 0.8227 -1.2190
H 2.3718 0.2939 -1.1361
H 0.2847 -0.6939 -1.6875
O 0.3252 0.7094 1.3419
O -2.1762 0.1074 0.7012
C 0.3277 0.1484 -0.9910
C -1.2477 -0.9036 0.6465
H 0.9869 1.2806 0.9264
Cl -1.2706 -1.9028 2.1598
N 1.5744 0.9100 -1.0538
H 1.5873 1.5249 -1.8537
H 0.8823 -1.1530 0.6399
H -1.7719 0.8067 1.2325